## Acidities of CSc1ccc(CN)nc1 (calculated, isolated molecules, 298.15 K, ±2 kJ/mol)

ion formed	atom	deprotonation enthalpy (kJ/mol)
CSc1ccc(C[NH-])nc1	N	1614.8